Enthalpies of isomers (computed, gas phase, 298.15 K)

C6H8BNO3S (±0.2 kcal/mol):

isomer,relative enthalpy (kcal/mol)
O/N=C(\Cc1cccs1)B(O)O,0.0
O/N=C(/Cc1cccs1)B(O)O,1.0

C11H21NO2Si (±0.2 kcal/mol):

isomer,relative enthalpy (kcal/mol)
CC(C)(C)[C@@H]1C(=O)NC(=O)[C@H]1[Si](C)(C)C,0.0
CC(C)(C)[C@@H]1C(=O)NC(=O)[C@@H]1[Si](C)(C)C,8.5

C10H18F3NO (±0.7 kcal/mol):

isomer,relative enthalpy (kcal/mol)
CCO[C@@H]1CC[C@H](CN)C[C@@H]1C(F)(F)F,0.0
CN(C)[C@@H]1CCC[C@H](COC(F)(F)F)C1,5.7
CN(C)CO[C@@H]1CCC[C@@H](C(F)(F)F)C1,6.4
CO[C@@H]1CC[C@H](N(C)C)[C@@H](C(F)(F)F)C1,14.8

C10H10ClNO4 (±0.7 kcal/mol):

isomer,relative enthalpy (kcal/mol)
O=C(O)CN[C@@H](C(=O)O)c1ccc(Cl)cc1,0.0
CC(=O)O[C@@H](Nc1ccc(Cl)cc1)C(=O)O,2.0
CC(=O)ON[C@@H](C(=O)O)c1ccc(Cl)cc1,34.7
O=C(O)C[C@@H](Cl)Cc1ccc([N+](=O)[O-])cc1,62.7
CC(=O)O[C@@H](C[N+](=O)[O-])c1ccc(Cl)cc1,72.1
CC(=O)OC[C@@H](Cl)c1ccc([N+](=O)[O-])cc1,72.6
COC(=O)[C@@H](Cl)Cc1ccc([N+](=O)[O-])cc1,76.7
O=C(C[C@@H](O)c1ccc(Cl)cc1)C[N+](=O)[O-],86.4

C10H9F2NO2 (±0.2 kcal/mol):

isomer,relative enthalpy (kcal/mol)
O=C(/C=C(\O)c1ccncc1)CC(F)F,0.0
O=C(/C=C(/O)c1ccncc1)CC(F)F,13.0

C15H23BrN2O3S (±0.3 kcal/mol):

isomer,relative enthalpy (kcal/mol)
CNC[C@@H]1CC[C@@H](S(=O)(=O)c2ccc(C)cc2)[C@@H]1N(O)CBr,0.0
CNC[C@@H]1CC[C@@H](S(=O)(=O)c2ccc(C)cc2)[C@H]1N(O)CBr,0.5
CNC[C@@H]1CC[C@H](S(=O)(=O)c2ccc(C)cc2)[C@H]1N(O)CBr,0.7
CNC[C@@H]1CC[C@H](S(=O)(=O)c2ccc(C)cc2)[C@@H]1N(O)CBr,3.8

C13H16FNO2 (±0.7 kcal/mol):

isomer,relative enthalpy (kcal/mol)
CC(=O)CCC(=O)N(C)Cc1ccc(F)cc1,0.0
CC(=O)CCN(C)C(=O)Cc1ccc(F)cc1,1.5
O=[N+]([O-])c1ccc([C@H]2CC[C@H](CF)CC2)cc1,59.7

C9H9N3O6 (±0.3 kcal/mol):

isomer,relative enthalpy (kcal/mol)
Cc1cnc(NC(=O)[C@@]2(C(=O)O)C[C@H]2[N+](=O)[O-])o1,0.0
Cc1cnc(NC(=O)[C@@]2(C(=O)O)C[C@@H]2[N+](=O)[O-])o1,1.5